Computed proton affinities (gas phase, 298.15 K, from a machine-learned potential, ±1.9 kJ/mol)

**CN(C)c1ccsn1**

ion formed	atom	proton affinity (kJ/mol)
CN(C)c1ccs[nH+]1	N	939
C[NH+](C)c1ccsn1	N	913

**OC1CCCC(Br)O1**

ion formed	atom	proton affinity (kJ/mol)
[OH2+]C1CCCC(Br)O1	O	804
OC1CCCC(Br)[OH+]1	O	802

**NCNC(=O)CF**

ion formed	atom	proton affinity (kJ/mol)
[NH3+]CNC(=O)CF	N	905
NCNC(=[OH+])CF	O	896

**COC1CSCS1**

ion formed	atom	proton affinity (kJ/mol)
COC1C[SH+]CS1	S	840
COC1CSC[SH+]1	S	830
C[OH+]C1CSCS1	O	821

**CC(=O)CC(O)CN**

ion formed	atom	proton affinity (kJ/mol)
CC(=O)CC(O)C[NH3+]	N	965

**CN1CCOC(C#N)C1**

ion formed	atom	proton affinity (kJ/mol)
C[NH+]1CCOC(C#N)C1	N	913
CN1CCOC(C#[NH+])C1	N	805
CN1CC[OH+]C(C#N)C1	O	765

**OCc1ccoc1**

ion formed	atom	proton affinity (kJ/mol)
[OH2+]Cc1ccoc1	O	791

**ClC1C=N1**

ion formed	atom	proton affinity (kJ/mol)
ClC1C=[NH+]1	N	771